# Computed conformers (isolated molecules, atoms numbered as in the SMILES, hydrogens last, ±0.4 kJ/mol)

## CP(C)c1ncc(/C=C/[C@H]2CCC[C@H]2N)nn1

conformer,shape,relative energy (kJ/mol)
1,C1-P2-C4-N5 51°; C6-C7-C8-C9 6°; C8-C9-C10-C11 127°; C13-C14-N15-H35 -175°,0.00
2,C1-P2-C4-N5 46°; C6-C7-C8-C9 176°; C8-C9-C10-C11 125°; C13-C14-N15-H35 -177°,0.08
3,C1-P2-C4-N5 -152°; C6-C7-C8-C9 -179°; C8-C9-C10-C11 -2°; C13-C14-N15-H35 175°,1.10
4,C1-P2-C4-N5 -51°; C6-C7-C8-C9 -8°; C8-C9-C10-C11 113°; C13-C14-N15-H35 -73°,3.89
5,C1-P2-C4-N5 155°; C6-C7-C8-C9 179°; C8-C9-C10-C11 135°; C13-C14-N15-H35 -178°,4.30

## CP(C)c1ncc(/C=C/[C@H]2CCC[C@@H]2N)nn1

conformer,shape,relative energy (kJ/mol)
1,C1-P2-C4-N5 -153°; C6-C7-C8-C9 6°; C8-C9-C10-C11 130°; C13-C14-N15-H35 66°,0.00
2,C1-P2-C4-N5 -42°; C6-C7-C8-C9 15°; C8-C9-C10-C11 15°; C13-C14-N15-H35 70°,2.94
3,C1-P2-C4-N5 -147°; C6-C7-C8-C9 -177°; C8-C9-C10-C11 5°; C13-C14-N15-H35 178°,4.05
4,C1-P2-C4-N5 155°; C6-C7-C8-C9 -5°; C8-C9-C10-C11 122°; C13-C14-N15-H35 63°,4.28
5,C1-P2-C4-N5 -53°; C6-C7-C8-C9 180°; C8-C9-C10-C11 124°; C13-C14-N15-H35 68°,4.56

## CP(C)c1ncc(/C=C\[C@H]2CCC[C@H]2N)nn1

conformer,shape,relative energy (kJ/mol)
1,C1-P2-C4-N5 153°; C6-C7-C8-C9 -159°; C8-C9-C10-C11 146°; C13-C14-N15-H35 -178°,0.00
2,C1-P2-C4-N5 -46°; C6-C7-C8-C9 -160°; C8-C9-C10-C11 148°; C13-C14-N15-H35 -178°,0.14
3,C1-P2-C4-N5 152°; C6-C7-C8-C9 -157°; C8-C9-C10-C11 148°; C13-C14-N15-H35 174°,1.74
4,C1-P2-C4-N5 153°; C6-C7-C8-C9 -154°; C8-C9-C10-C11 143°; C13-C14-N15-H35 -71°,3.34
5,C1-P2-C4-N5 -44°; C6-C7-C8-C9 -160°; C8-C9-C10-C11 148°; C13-C14-N15-H35 57°,4.92

## CP(C)c1ncc(/C=C\[C@H]2CCC[C@@H]2N)nn1

conformer,shape,relative energy (kJ/mol)
1,C1-P2-C4-N5 -47°; C6-C7-C8-C9 -156°; C8-C9-C10-C11 139°; C13-C14-N15-H35 -71°,0.00
2,C1-P2-C4-N5 -54°; C6-C7-C8-C9 -164°; C8-C9-C10-C11 141°; C13-C14-N15-H35 50°,2.86
3,C1-P2-C4-N5 -151°; C6-C7-C8-C9 -162°; C8-C9-C10-C11 155°; C13-C14-N15-H35 -56°,3.61
4,C1-P2-C4-N5 -51°; C6-C7-C8-C9 -41°; C8-C9-C10-C11 123°; C13-C14-N15-H35 -58°,5.51
5,C1-P2-C4-N5 -47°; C6-C7-C8-C9 -36°; C8-C9-C10-C11 115°; C13-C14-N15-H35 -176°,5.66

## CP(C)c1ncc(N)c(C(=O)O/C=N\O)n1

conformer,shape,relative energy (kJ/mol)
1,C1-P2-C4-N5 155°; C6-C7-N8-H24 168°; C7-C9-C10-O11 2°; C9-C10-O12-C13 -179°; C10-O12-C13-N14 179°; hydrogen bond N8-H···O11 2.00 Å,0.00
2,C1-P2-C4-N5 156°; C6-C7-N8-H24 -170°; C7-C9-C10-O11 -1°; C9-C10-O12-C13 -180°; C10-O12-C13-N14 -178°; hydrogen bond N8-H···O11 2.00 Å,0.22
3,C1-P2-C4-N5 -57°; C6-C7-N8-H24 -16°; C7-C9-C10-O11 -2°; C9-C10-O12-C13 179°; C10-O12-C13-N14 -180°; hydrogen bond N8-H···O11 2.01 Å,3.81
4,C1-P2-C4-N5 159°; C6-C7-N8-H24 16°; C7-C9-C10-O11 -176°; C9-C10-O12-C13 -180°; C10-O12-C13-N14 179°,4.88
5,C1-P2-C4-N5 -50°; C6-C7-N8-H24 168°; C7-C9-C10-O11 -177°; C9-C10-O12-C13 -180°; C10-O12-C13-N14 -179°,5.15

## CP(C)c1ncc(S(C)(=O)=O)cc1O

conformer,shape,relative energy (kJ/mol)
1,C1-P2-C4-N5 52°; C6-C7-S8-C9 -89°; C12-C13-O14-H26 179°,0.00
2,C1-P2-C4-N5 117°; C6-C7-S8-C9 -84°; C12-C13-O14-H26 5°,13.52